## Calculated conformers (gas phase, atoms numbered as in the SMILES, hydrogens last, ±0.004 eV)

### N[C@]1(OCBr)C[C@@H](C(F)F)[C@@H]1C(=O)Cl

conformer	shape	energy above the lowest (eV)
1	H15-N1-C2-O3 55°; N1-C2-O3-C4 63°; C2-O3-C4-Br5 87°; C6-C7-C8-F9 52°; C7-C11-C12-O13 -129°; hydrogen bond N1-H···O13 2.27 Å	0.000
2	H15-N1-C2-O3 -49°; N1-C2-O3-C4 -80°; C2-O3-C4-Br5 81°; C6-C7-C8-F9 -64°; C7-C11-C12-O13 17°	0.042
3	H15-N1-C2-O3 66°; N1-C2-O3-C4 175°; C2-O3-C4-Br5 -93°; C6-C7-C8-F9 52°; C7-C11-C12-O13 18°	0.070
4	H15-N1-C2-O3 -50°; N1-C2-O3-C4 -167°; C2-O3-C4-Br5 91°; C6-C7-C8-F9 -65°; C7-C11-C12-O13 15°	0.073
5	H15-N1-C2-O3 57°; N1-C2-O3-C4 66°; C2-O3-C4-Br5 92°; C6-C7-C8-F9 52°; C7-C11-C12-O13 22°	0.087

### N[C@]1(OCc2cnns2)Cc2ccccc2[C@H](F)C1

conformer	shape	energy above the lowest (eV)
1	H20-N1-C2-O3 -155°; N1-C2-O3-C4 55°; C2-O3-C4-C5 93°; O3-C4-C5-C6 -142°	0.000
2	H20-N1-C2-O3 165°; N1-C2-O3-C4 -57°; C2-O3-C4-C5 -94°; O3-C4-C5-C6 142°	0.010
3	H20-N1-C2-O3 -50°; N1-C2-O3-C4 -83°; C2-O3-C4-C5 69°; O3-C4-C5-C6 -122°	0.051
4	H20-N1-C2-O3 -70°; N1-C2-O3-C4 -64°; C2-O3-C4-C5 162°; O3-C4-C5-C6 3°	0.055
5	H20-N1-C2-O3 54°; N1-C2-O3-C4 60°; C2-O3-C4-C5 173°; O3-C4-C5-C6 -6°	0.064

### N[C@]1(OCc2cnns2)Cc2ccccc2[C@@H](F)C1

conformer	shape	energy above the lowest (eV)
1	H20-N1-C2-O3 -47°; N1-C2-O3-C4 -71°; C2-O3-C4-C5 -100°; O3-C4-C5-C6 -34°	0.000
2	H20-N1-C2-O3 52°; N1-C2-O3-C4 60°; C2-O3-C4-C5 166°; O3-C4-C5-C6 -29°	0.008
3	H20-N1-C2-O3 70°; N1-C2-O3-C4 57°; C2-O3-C4-C5 169°; O3-C4-C5-C6 132°	0.016
4	H20-N1-C2-O3 -67°; N1-C2-O3-C4 60°; C2-O3-C4-C5 -91°; O3-C4-C5-C6 147°	0.021
5	H20-N1-C2-O3 -50°; N1-C2-O3-C4 -67°; C2-O3-C4-C5 165°; O3-C4-C5-C6 -3°	0.039

### NC1(S(=O)(=O)c2ccc(F)cn2)CCCCC1

conformer	shape	energy above the lowest (eV)
1	H18-N1-C2-S3 -63°; N1-C2-S3-O4 -58°; C2-S3-C6-C7 113°; N1 on C2 axial; S3 on C2 equatorial	0.000
2	H18-N1-C2-S3 69°; N1-C2-S3-O4 56°; C2-S3-C6-C7 110°; N1 on C2 axial; S3 on C2 equatorial	0.040
3	H18-N1-C2-S3 59°; N1-C2-S3-O4 42°; C2-S3-C6-C7 -125°; N1 on C2 equatorial; S3 on C2 axial	0.068
4	H18-N1-C2-S3 76°; N1-C2-S3-O4 174°; C2-S3-C6-C7 -103°; N1 on C2 axial; S3 on C2 equatorial	0.104

### N[C@]1(S(N)(=O)=O)CC[C@H](Br)[C@H](B(O)O)C1

conformer	shape	energy above the lowest (eV)
1	H16-N1-C2-S3 171°; N1-C2-S3-N4 -56°; C2-S3-N4-H18 49°; C9-C11-B12-O13 47°; C11-B12-O13-H26 -179°; N1 on C2 equatorial; S3 on C2 axial; Br10 on C9 axial; B12 on C11 equatorial	0.000
2	H16-N1-C2-S3 63°; N1-C2-S3-N4 179°; C2-S3-N4-H18 -117°; C9-C11-B12-O13 8°; C11-B12-O13-H26 179°; N1 on C2 axial; S3 on C2 equatorial; Br10 on C9 equatorial; B12 on C11 axial	0.003
3	H16-N1-C2-S3 -55°; N1-C2-S3-N4 177°; C2-S3-N4-H18 -69°; C9-C11-B12-O13 -178°; C11-B12-O13-H26 -177°; N1 on C2 axial; S3 on C2 equatorial; Br10 on C9 equatorial; B12 on C11 axial	0.076
4	H16-N1-C2-S3 73°; N1-C2-S3-N4 -64°; C2-S3-N4-H18 72°; C9-C11-B12-O13 -179°; C11-B12-O13-H26 -177°; N1 on C2 axial; S3 on C2 equatorial; Br10 on C9 equatorial; B12 on C11 axial	0.101
5	H16-N1-C2-S3 -72°; N1-C2-S3-N4 -62°; C2-S3-N4-H18 -141°; C9-C11-B12-O13 -31°; C11-B12-O13-H26 175°; N1 on C2 axial; S3 on C2 equatorial; Br10 on C9 equatorial; B12 on C11 axial; hydrogen bond N1-H···O13 2.28 Å	0.136

### N[C@]1(S(N)(=O)=O)CC[C@H]2CCCC[C@H]2[C@H](CO)C1

conformer	shape	energy above the lowest (eV)
1	H19-N1-C2-S3 60°; N1-C2-S3-N4 172°; C2-S3-N4-H21 135°; C14-C15-C16-O17 167°; C15-C16-O17-H40 -72°; C8 on C9 axial; C15 on C14 equatorial	0.000
2	H19-N1-C2-S3 59°; N1-C2-S3-N4 -61°; C2-S3-N4-H21 126°; C14-C15-C16-O17 -68°; C15-C16-O17-H40 -178°; C8 on C9 axial; C15 on C14 equatorial	0.005
3	H19-N1-C2-S3 55°; N1-C2-S3-N4 57°; C2-S3-N4-H21 118°; C14-C15-C16-O17 54°; C15-C16-O17-H40 179°; C8 on C9 axial; C15 on C14 equatorial	0.048
4	H19-N1-C2-S3 58°; N1-C2-S3-N4 176°; C2-S3-N4-H21 114°; C14-C15-C16-O17 54°; C15-C16-O17-H40 67°; C8 on C9 axial; C15 on C14 equatorial	0.071
5	H19-N1-C2-S3 -46°; N1-C2-S3-N4 55°; C2-S3-N4-H21 -128°; C14-C15-C16-O17 -178°; C15-C16-O17-H40 86°; C8 on C9 equatorial; C15 on C14 axial; hydrogen bond O17-H···N1 2.22 Å	0.104